Relaxed molecules: calculated positions (Å); atoms in no particular order

atom x y z
H1 -0.701 -2.159 -1.900
C2 1.419 0.409 -1.265
C3 0.824 -0.647 -1.945
C4 -0.228 -1.346 -1.366
H5 2.238 0.951 -1.718
C6 -0.084 0.061 0.578
H7 1.180 -0.924 -2.926
C8 -0.688 -0.997 -0.098
H9 -3.380 -0.030 -0.037
H10 1.475 2.852 0.142
H11 -1.882 -1.528 1.600
S12 -3.440 -1.352 -0.232
C13 0.966 0.768 0.002
H14 2.716 1.770 0.744
C15 1.639 1.931 0.704
C16 1.162 2.148 2.068
H17 -0.435 0.330 1.567
C18 -1.831 -1.733 0.534
N19 0.770 2.310 3.143
H20 -1.721 -2.809 0.403

SMILES: N#CCc1cccc(CS)c1

atom x y z
H1 2.013 -0.868 -0.937
H2 0.816 1.705 -0.389
N3 1.004 -0.914 -0.870
H4 -1.393 1.515 -0.560
O5 -1.448 -0.033 -1.936
H6 -0.506 -0.252 -1.983
H7 -2.747 0.401 -0.456
C8 -1.674 0.458 -0.631
C9 -0.953 -0.344 0.444
H10 2.225 1.050 0.461
C11 0.572 -0.309 0.369
O12 1.111 -1.103 1.437
C13 1.137 1.099 0.454
H14 -1.255 0.040 1.423
H15 -1.268 -1.388 0.391
H16 0.810 1.582 1.375
H17 0.800 -0.745 2.272
H18 0.754 -1.895 -0.860

SMILES: C[C@@](N)(O)CCO

atom x y z
H1 -2.589 -1.835 0.039
S2 -1.904 0.433 0.399
H3 2.215 0.684 -1.974
C4 1.786 -0.155 -1.423
H5 2.589 -0.666 -0.890
H6 -1.546 -1.651 1.491
C7 0.762 0.345 -0.447
H8 -0.778 -0.748 -1.356
O9 -1.487 1.148 1.627
H10 1.809 2.134 0.045
C11 -0.501 -0.074 -0.554
C12 1.331 1.299 0.560
H13 -3.254 -1.120 1.533
C14 -2.366 -1.229 0.914
H15 2.105 0.799 1.147
H16 0.571 1.676 1.233
F17 1.258 -1.040 -2.343

SMILES: C/C(=C\[S@@](C)=O)CF